Electron affinities of radicals (calculated, gas phase, 298.15 K, from a machine-learned potential, ±0.8 kcal/mol)

radical: anion, electron affinity (kcal/mol)
- O=C[C]1CC1Oc1cccc2ncncc12: O=C[C-]1CC1Oc1cccc2ncncc12, 59.9
- CC(=O)NCCC1CC[C](C(=O)Nc2ccccc2C(=O)O)S1: CC(=O)NCCC1CC[C-](C(=O)Nc2ccccc2C(=O)O)S1, 40.5
- CC(=O)NCCC1CCC(C(=O)[N]c2ccccc2C(=O)O)S1: CC(=O)NCCC1CCC(C(=O)[N-]c2ccccc2C(=O)O)S1, 76.9
- CC(=O)NCCC1CCC(C(=O)Nc2ccccc2C([O])=O)S1: CC(=O)NCCC1CCC(C(=O)Nc2ccccc2C(=O)[O-])S1, 111.0
- CN(C)C1(C)Cc2cccc(CCCc3nnc([N]N)[nH]3)c2C1: CN(C)C1(C)Cc2cccc(CCCc3nnc([N-]N)[nH]3)c2C1, 32.5
- CN(C)C1(C)Cc2cccc(CCCc3nnc(N[NH])[nH]3)c2C1: CN(C)C1(C)Cc2cccc(CCCc3nnc(N[NH-])[nH]3)c2C1, 29.5
- CN(C)C1(C)Cc2cccc(CCCC3=NN=C(NN)[N]3)c2C1: CN(C)C1(C)Cc2cccc(CCCc3nnc(NN)[n-]3)c2C1, 68.4